## Electron affinities of radicals (calculated, gas phase, 298.15 K, machine-learned potential, ±0.5 kcal/mol)

radical,anion,electron affinity (kcal/mol)
[CH2]C(=O)NC=CCOC,[CH2-]C(=O)NC=CCOC,44.9
COCC=C[N]C(C)=O,COCC=C[N-]C(C)=O,60.1